Heats of reaction (calculated, gas phase, 298.15 K, machine-learned potential, ±0.6 kcal/mol)

reaction	reaction enthalpy (kcal/mol)
C=Cc1noc(C#N)c1[N+](=O)[O-] + water, O ⇌ C=Cc1cc(C#N)on1 + nitric acid, O[N+](=O)[O-]	17.8
hydrogen cyanide, C#N + C=Cc1cc(C)on1 ⇌ C=Cc1cc(C#N)on1 + methane, C	0.0
ethylene, C=C + Cc1cc(C#N)on1 ⇌ C=Cc1cc(C#N)on1 + methane, C	-5.5
CC(Cl)c1cc(C#N)on1 ⇌ C=Cc1cc(C#N)on1 + hydrogen chloride, Cl	13.2
N#Cc1cc(CCCl)no1 ⇌ C=Cc1cc(C#N)on1 + hydrogen chloride, Cl	13.0
C=Cc1cc(C(N)=O)on1 ⇌ C=Cc1cc(C#N)on1 + water, O	23.7
N#Cc1cc(C2CC=CCC2)no1 ⇌ C=Cc1cc(C#N)on1 + 1,3-butadiene, C=CC=C	38.8
N#Cc1cc(CCBr)no1 ⇌ C=Cc1cc(C#N)on1 + hydrogen bromide, Br	15.0
ethylene, C=C + CC(=O)c1cc(C)on1 ⇌ C=Cc1cc(C(C)=O)no1 + methane, C	-5.9
C=Cc1onc(C(C)=O)c1[N+](=O)[O-] + water, O ⇌ C=Cc1cc(C(C)=O)no1 + nitric acid, O[N+](=O)[O-]	19.2
CC(=O)c1cc(C2CC=CCC2)on1 ⇌ C=Cc1cc(C(C)=O)no1 + 1,3-butadiene, C=CC=C	38.1
C=Cc1cc(C(=O)CCl)no1 + hydrogen chloride, Cl ⇌ C=Cc1cc(C(C)=O)no1 + chlorine, ClCl	23.5
C=Cc1onc(C(C)=O)c1Cl + hydrogen chloride, Cl ⇌ C=Cc1cc(C(C)=O)no1 + chlorine, ClCl	23.0
C=Cc1cc(C(C)=NC)no1 + water, O ⇌ C=Cc1cc(C(C)=O)no1 + methylamine, CN	2.5
C=Cc1cc(C(C)(O)O)no1 ⇌ C=Cc1cc(C(C)=O)no1 + water, O	3.3
CC(=O)c1cc(CCO)on1 ⇌ C=Cc1cc(C(C)=O)no1 + water, O	7.2